Geometry (calculated, isolated molecules, Å, at the energy minimum)

CC(=O)CC[C@@H](Br)N(C)C, C7H14BrNO

24
CC(=O)CC[C@@H](Br)N(C)C
C -2.259 -1.677 2.622
C -1.049 -1.121 1.920
O -0.043 -1.779 1.758
C -1.159 0.308 1.435
C 0.048 0.791 0.650
C 0.247 0.063 -0.661
Br -1.431 0.589 -1.860
N 1.432 0.312 -1.322
C 1.786 1.701 -1.552
C 1.667 -0.528 -2.482
H -2.507 -1.059 3.486
H -2.069 -2.697 2.940
H -3.118 -1.650 1.951
H -1.307 0.937 2.317
H -2.071 0.405 0.842
H 0.954 0.621 1.237
H -0.049 1.860 0.471
H 0.069 -1.001 -0.585
H 1.811 2.249 -0.615
H 2.779 1.737 -1.994
H 1.074 2.183 -2.231
H 2.713 -0.455 -2.770
H 1.442 -1.562 -2.230
H 1.037 -0.227 -3.326

Rotational constants (GHz): 1.222, 0.585, 0.471

C=C(C)[C@H]1CC[C@H]([Si](C)(C)C)CC1, C12H24Si

37
C=C(C)[C@H]1CC[C@H]([Si](C)(C)C)CC1
C 3.228 -2.614 -1.845
C 2.905 -1.841 -0.805
C 3.871 -1.615 0.323
C 1.557 -1.170 -0.729
C 0.743 -1.626 0.485
C -0.642 -0.983 0.492
C -0.562 0.548 0.469
Si -2.258 1.364 0.514
C -3.169 0.818 2.054
C -2.054 3.224 0.547
C -3.245 0.874 -0.998
C 0.284 1.009 -0.725
C 1.665 0.358 -0.731
H 2.532 -2.780 -2.657
H 4.192 -3.099 -1.908
H 3.457 -1.957 1.272
H 4.104 -0.556 0.438
H 4.802 -2.150 0.147
H 1.000 -1.461 -1.626
H 0.660 -2.715 0.484
H 1.267 -1.343 1.403
H -1.196 -1.330 -0.387
H -1.200 -1.323 1.368
H -0.042 0.866 1.385
H -4.132 1.324 2.134
H -3.361 -0.256 2.047
H -2.596 1.049 2.953
H -3.021 3.718 0.651
H -1.430 3.537 1.386
H -1.591 3.594 -0.369
H -4.230 1.345 -0.985
H -3.397 -0.205 -1.044
H -2.746 1.181 -1.919
H -0.233 0.748 -1.656
H 0.390 2.096 -0.721
H 2.238 0.685 -1.601
H 2.212 0.685 0.158

Rotational constants (GHz): 1.557, 0.307, 0.300

CS(=O)(=O)[C@@H]1CCCN[C@@H]1F, C6H12FNO2S

23
CS(=O)(=O)[C@@H]1CCCN[C@@H]1F
C -2.590 -1.106 0.164
S -2.102 0.586 0.279
O -2.647 1.270 -0.859
O -2.398 1.050 1.605
C -0.323 0.636 0.096
C 0.191 0.011 -1.194
C 1.691 0.277 -1.293
C 2.398 -0.271 -0.059
N 1.848 0.216 1.205
C 0.431 0.132 1.326
F 0.102 -1.213 1.496
H -3.673 -1.084 0.254
H -2.140 -1.670 0.974
H -2.304 -1.498 -0.808
H -0.172 1.720 0.056
H -0.348 0.429 -2.042
H 0.016 -1.067 -1.177
H 1.866 1.353 -1.375
H 2.099 -0.189 -2.191
H 3.458 -0.029 -0.072
H 2.317 -1.359 -0.052
H 2.175 1.139 1.449
H 0.105 0.665 2.216

Rotational constants (GHz): 1.756, 0.731, 0.641

C1C[C@@H]2CSC[C@@H]3OCO[C@]23C1, C9H14O2S

26
C1C[C@@H]2CSC[C@@H]3OCO[C@]23C1
C -1.453 -1.001 1.702
C -0.056 -0.475 2.119
C 0.763 -0.551 0.830
C 2.059 0.223 0.752
S 2.855 -0.091 -0.844
C 1.524 0.547 -1.881
C 0.171 -0.135 -1.673
O -0.845 0.678 -2.262
C -1.233 1.609 -1.263
O -0.618 1.228 -0.052
C -0.262 -0.157 -0.220
C -1.455 -1.032 0.154
H -2.237 -0.348 2.077
H -1.638 -1.994 2.108
H 0.390 -1.058 2.923
H -0.121 0.561 2.449
H 0.998 -1.602 0.632
H 2.763 -0.108 1.514
H 1.890 1.293 0.874
H 1.841 0.426 -2.916
H 1.414 1.614 -1.686
H 0.138 -1.115 -2.144
H -0.894 2.617 -1.507
H -2.323 1.581 -1.187
H -2.382 -0.665 -0.280
H -1.290 -2.044 -0.218

Rotational constants (GHz): 1.165, 0.908, 0.610